## Calculated bond strengths of CCc1cc(S)oc1NC(C)=O (gas phase, 298.15 K, ±2 kJ/mol)

bond	radicals formed	bond dissociation enthalpy (kJ/mol)
C-C	[CH3] + [CH2]c1cc(S)oc1NC(C)=O	327.7
C-C	[CH2]C + CC(=O)Nc1[c]cc(S)o1	462.1
C-S	CCc1c[c]oc1NC(C)=O + [SH]	393.0
C-N	CCc1[c]oc(S)c1 + CC([NH])=O	489.0
C-N	CCc1cc(S)oc1[NH] + C[C]=O	285.6
C-C	CCc1cc(S)oc1N[C]=O + [CH3]	373.1
C-H	[CH2]Cc1cc(S)oc1NC(C)=O + [H]	426.8
C-H	C[CH]c1cc(S)oc1NC(C)=O + [H]	373.9
C-H	CCc1[c]c(S)oc1NC(C)=O + [H]	501.5
S-H	CCc1cc([S])oc1NC(C)=O + [H]	295.5
N-H	CCc1cc(S)oc1[N]C(C)=O + [H]	347.6
C-H	[CH2]C(=O)Nc1oc(S)cc1CC + [H]	410.7